Computed reaction energies (isolated molecules, 298.15 K, machine-learned potential, ±0.7 kcal/mol)

reaction: type, ΔH (kcal/mol), Gibbs energy of reaction (kcal/mol), log10 K
- c1cnc2nnsc2c1 + O[N+](=O)[O-] = O=[N+]([O-])c1ccnc2nnsc12 + O: nitration of the aromatic ring with nitric acid, -26.9, -25.4, 18.6
- c1cnc2nnsc2c1 + ClCl = Clc1ccc2snnc2n1 + Cl: chlorination of the aromatic ring, -29.6, -29.2, 21.4
- c1cnc2nnsc2c1 + O[N+](=O)[O-] = O=[N+]([O-])c1cnc2nnsc2c1 + O: nitration of the aromatic ring with nitric acid, -25.8, -24.5, 18.0
- c1cnc2nnsc2c1 + ClCl = Clc1cnc2nnsc2c1 + Cl: chlorination of the aromatic ring, -27.5, -27.0, 19.8
- c1cnc2nocc2n1 + O[N+](=O)[O-] = O=[N+]([O-])c1onc2nccnc12 + O: nitration of the aromatic ring with nitric acid, -17.5, -16.4, 12.0
- c1cnc2nocc2n1 + ClCl = Clc1cnc2nocc2n1 + Cl: chlorination of the aromatic ring, -30.0, -29.5, 21.6
- c1cnc2nocc2n1 + O[N+](=O)[O-] = O=[N+]([O-])c1cnc2nocc2n1 + O: nitration of the aromatic ring with nitric acid, -24.7, -23.5, 17.2
- c1cnc2nocc2n1 + ClCl = Clc1cnc2conc2n1 + Cl: chlorination of the aromatic ring, -30.4, -29.9, 21.9
- c1cnc2nonc2c1 + O[N+](=O)[O-] = O=[N+]([O-])c1ccc2nonc2n1 + O: nitration of the aromatic ring with nitric acid, -24.9, -23.6, 17.3
- c1cnc2nonc2c1 + ClCl = Clc1ccc2nonc2n1 + Cl: chlorination of the aromatic ring, -30.3, -29.8, 21.8
- c1cnc2nonc2c1 + ClCl = Clc1ccnc2nonc12 + Cl: chlorination of the aromatic ring, -26.7, -26.3, 19.3
- c1cnc2nonc2c1 + O[N+](=O)[O-] = O=[N+]([O-])c1ccnc2nonc12 + O: nitration of the aromatic ring with nitric acid, -21.2, -19.9, 14.6
- c1cnc2nscc2c1 + O[N+](=O)[O-] = O=[N+]([O-])c1ccnc2nscc12 + O: nitration of the aromatic ring with nitric acid, -27.4, -26.0, 19.1
- c1cnc2nscc2c1 + ClCl = Clc1ccnc2nscc12 + Cl: chlorination of the aromatic ring, -29.6, -29.1, 21.3
- c1cnc2nscc2c1 + O[N+](=O)[O-] = O=[N+]([O-])c1cnc2nscc2c1 + O: nitration of the aromatic ring with nitric acid, -27.8, -26.6, 19.5
- c1cnc2nscc2c1 + ClCl = Clc1snc2ncccc12 + Cl: chlorination of the aromatic ring, -25.5, -25.2, 18.5
- c1cnc2ocnc2n1 + ClCl = Clc1cnc2ocnc2n1 + Cl: chlorination of the aromatic ring, -28.5, -28.1, 20.6
- c1cnc2ocnc2n1 + O[N+](=O)[O-] = O=[N+]([O-])c1cnc2ncoc2n1 + O: nitration of the aromatic ring with nitric acid, -24.7, -23.5, 17.2
- c1cnc2ocnc2n1 + O[N+](=O)[O-] = O=[N+]([O-])c1nc2nccnc2o1 + O: nitration of the aromatic ring with nitric acid, -16.6, -15.5, 11.3
- c1cnc2ocnc2n1 + ClCl = Clc1cnc2ncoc2n1 + Cl: chlorination of the aromatic ring, -28.5, -28.0, 20.5
- c1cnc2oncc2c1 + ClCl = Clc1ccnc2oncc12 + Cl: chlorination of the aromatic ring, -28.7, -28.2, 20.7
- c1cnc2oncc2c1 + ClCl = Clc1noc2ncccc12 + Cl: chlorination of the aromatic ring, -26.6, -26.1, 19.2
- c1cnc2oncc2c1 + O[N+](=O)[O-] = O=[N+]([O-])c1ccnc2oncc12 + O: nitration of the aromatic ring with nitric acid, -26.5, -25.2, 18.5
- c1cnc2oncc2c1 + O[N+](=O)[O-] = O=[N+]([O-])c1cnc2oncc2c1 + O: nitration of the aromatic ring with nitric acid, -27.1, -25.8, 18.9